**Computed heats of reaction (isolated molecules, 298.15 K, ±0.02 eV)**

reaction: ΔH (eV); Gibbs energy of reaction (eV); log10 K
CCCC=CCl + C=CC=C (1,3-butadiene) ⇌ CCCC1CC=CCC1Cl: -1.793; -1.151; 19.5
CCCC=CCl + Br (hydrogen bromide) ⇌ CCCCC(Cl)Br: -0.615; -0.165; 2.8
CCCC=CCl + ClCl (chlorine) ⇌ CCC(Cl)C=CCl + Cl (hydrogen chloride): -1.306; -1.280; 21.6
CCCC=CCl + O (water) ⇌ CCCC(O)CCl: -0.531; -0.047; 0.8